## Computed reaction enthalpies from bond strengths (isolated molecules, 298.15 K, bond dissociation enthalpies in kcal/mol, machine-learned potential, ±0.6 kcal/mol)

CC(C)C=CCOc1ccccc1 + hydrogen peroxide, OO -> OC=CCOc1ccccc1 + 2-propanol, CC(C)O
Broken: C-C in CC(C)C=CCOc1ccccc1 100.1, O-O in hydrogen peroxide, OO 50.1
Formed: C-O in OC=CCOc1ccccc1 110.0, C-O in 2-propanol, CC(C)O 95.4
ΔH = 150.2 - 205.4 = -55.2 kcal/mol

CC(=O)C1CCC(Cc2ccccc2)CC1 + chlorine, ClCl -> chloromethylbenzene, ClCc1ccccc1 + CC(=O)C1CCC(Cl)CC1
Broken: C-C in CC(=O)C1CCC(Cc2ccccc2)CC1 77.5, Cl-Cl in chlorine, ClCl 57.8
Formed: C-Cl in chloromethylbenzene, ClCc1ccccc1 71.6, C-Cl in CC(=O)C1CCC(Cl)CC1 86.2
ΔH = 135.3 - 157.8 = -22.5 kcal/mol

CC(C)c1cc(C(N)=O)no1 + chloromethane, CCl -> CNC(=O)c1cc(C(C)C)on1 + hydrogen chloride, Cl
Broken: N-H in CC(C)c1cc(C(N)=O)no1 115.7, C-Cl in chloromethane, CCl 83.6
Formed: N-C in CNC(=O)c1cc(C(C)C)on1 98.6, H-Cl in hydrogen chloride, Cl 103.0
ΔH = 199.3 - 201.6 = -2.3 kcal/mol